Tautomers (computed, gas phase, 298.15 K, ±1.4 to 3 kJ/mol):

tautomer A	tautomer B	ΔH (A to B) (kJ/mol)	ΔG (A to B) (kJ/mol)	B at equilibrium (%)
Nc1cc(O)no1	Nc1cc(=O)[nH]o1	7.8	7.9	4
Nc1cc(O)no1	N=C1CC(=O)NO1	24.0	23.0	<1
Nc1cc(O)no1	N=C1CC(O)=NO1	31.4	31.5	<1
Nc1cc(O)no1	N=c1cc(O)[nH]o1	76.7	77.3	<1
CC(=O)COC(=O)NCOC(C)=O	C=C(O)OCN=C(O)OCC(C)=O	191.1	194.5	<1
CC(=O)COC(=O)NCOC(C)=O	C=C(O)OCNC(=O)OC=C(C)O	158.9	161.4	<1
CC(=O)COC(=O)NCOC(C)=O	C=C(O)COC(O)=NCOC(C)=O	127.1	128.6	<1
CC(=O)COC(=O)NCOC(C)=O	C=C(O)OCN=C(O)OC=C(C)O	242.2	243.8	<1
NC(=O)CC(=O)c1cccc([N+](=O)[O-])c1	N=C(O)C=C(O)c1cccc([N+](=O)[O-])c1	48.0	52.0	<1
NC(=O)CC(=O)c1cccc([N+](=O)[O-])c1	NC(O)=CC(=O)c1cccc([N+](=O)[O-])c1	7.1	9.0	3
NC(=O)CC(=O)c1cccc([N+](=O)[O-])c1	NC(=O)C=C(O)c1cccc([N+](=O)[O-])c1	-9.6	-8.4	97
NC(=O)CC(=O)c1cccc([N+](=O)[O-])c1	N=C(O)CC(=O)c1cccc([N+](=O)[O-])c1	55.5	56.0	<1
O=[N+]([O-])COCCc1ccccc1	[O-][N+](O)=COCCc1ccccc1	59.1	58.3	<1
C#CCOC(=O)NCC	C#CCOC(O)=NCC	81.0	82.6	<1
CN(C)C(C#N)C[N+](=O)[O-]	CN(C)C(C#N)C=[N+]([O-])O	54.9	54.4	<1
COC(=O)c1cccc(OC(C)=O)c1OC	C=C(O)Oc1cccc(C(=O)OC)c1OC	99.5	104.3	<1
NCC(=O)OCC(F)(F)F	NC=C(O)OCC(F)(F)F	107.9	110.0	<1
NCC(=O)OCC(F)(F)F	N=CC(O)OCC(F)(F)F	85.6	89.4	<1
O=CC1CCCC(C(=O)O)N1	O=C(O)C1CCCC(=CO)N1	22.8	20.2	<1
O=CC1CCCC(C(=O)O)N1	OC=C1CCCC(=C(O)O)N1	129.2	121.7	<1
O=CC1CCCC(C(=O)O)N1	O=CC1CCCC(=C(O)O)N1	87.2	84.5	<1
CCOC(=O)NCC#N	CCOC(O)=NCC#N	71.8	72.0	<1
Sc1nc(Br)cc(-c2ccccc2)n1	S=c1nc(-c2ccccc2)cc(Br)[nH]1	38.5	38.6	<1
Sc1nc(Br)cc(-c2ccccc2)n1	S=c1nc(Br)cc(-c2ccccc2)[nH]1	27.7	27.9	<1